Conformers, computed (isolated molecules, atoms numbered as in the SMILES, hydrogens last, ±0.4 kJ/mol)

**COC(=O)c1cccc2ccc(SC)cc12**

conformer: shape | energy above the lowest (kJ/mol)
- 1: C1-O2-C3-O4 1°; O2-C3-C5-C6 14°; C11-C12-S13-C14 179° | 0.00
- 2: C1-O2-C3-O4 1°; O2-C3-C5-C6 14°; C11-C12-S13-C14 0° | 8.62
- 3: C1-O2-C3-O4 -1°; O2-C3-C5-C6 -20°; C11-C12-S13-C14 56° | 10.79
- 4: C1-O2-C3-O4 -1°; O2-C3-C5-C6 -24°; C11-C12-S13-C14 -60° | 10.81
- 5: C1-O2-C3-O4 0°; O2-C3-C5-C6 150°; C11-C12-S13-C14 58° | 14.31

**CSc1nnncc1CC(=O)[C@@H]1CS1**

- 1: C1-S2-C3-N4 1°; C7-C8-C9-C10 -103°; C8-C9-C10-O11 28°; C9-C10-C12-C13 45° | 0.00
- 2: C1-S2-C3-N4 1°; C7-C8-C9-C10 -107°; C8-C9-C10-O11 -161°; C9-C10-C12-C13 158° | 4.82
- 3: C1-S2-C3-N4 -2°; C7-C8-C9-C10 105°; C8-C9-C10-O11 -34°; C9-C10-C12-C13 168° | 5.04
- 4: C1-S2-C3-N4 1°; C7-C8-C9-C10 -78°; C8-C9-C10-O11 118°; C9-C10-C12-C13 175° | 5.44
- 5: C1-S2-C3-N4 0°; C7-C8-C9-C10 106°; C8-C9-C10-O11 136°; C9-C10-C12-C13 179° | 6.25

**C=CC/C=N/CCc1ccccc1**

- 1: C1-C2-C3-C4 -14°; C2-C3-C4-N5 121°; C4-N5-C6-C7 118°; N5-C6-C7-C8 -63°; C6-C7-C8-C9 108° | 0.00
- 2: C1-C2-C3-C4 -113°; C2-C3-C4-N5 -116°; C4-N5-C6-C7 110°; N5-C6-C7-C8 -66°; C6-C7-C8-C9 -87° | 2.69
- 3: C1-C2-C3-C4 13°; C2-C3-C4-N5 -122°; C4-N5-C6-C7 107°; N5-C6-C7-C8 -66°; C6-C7-C8-C9 94° | 4.64
- 4: C1-C2-C3-C4 -114°; C2-C3-C4-N5 -114°; C4-N5-C6-C7 122°; N5-C6-C7-C8 177°; C6-C7-C8-C9 93° | 6.47

**CS(=O)(=O)C1C=CNC=C1**

conformer: shape; energy above the lowest (kJ/mol)
- 1: C1-S2-C5-C6 62°; 0.00
- 2: C1-S2-C5-C6 60°; 10.44

**N[C@@](O)(F)CCl**

conformer: shape | energy above the lowest (kJ/mol)
- 1: H7-N1-C2-O3 -42°; N1-C2-O3-H9 -173°; N1-C2-C5-Cl6 176° | 0.00
- 2: H7-N1-C2-O3 -174°; N1-C2-O3-H9 43°; N1-C2-C5-Cl6 -54° | 3.09
- 3: H7-N1-C2-O3 47°; N1-C2-O3-H9 -171°; N1-C2-C5-Cl6 174° | 4.28
- 4: H7-N1-C2-O3 -176°; N1-C2-O3-H9 -61°; N1-C2-C5-Cl6 68° | 7.22
- 5: H7-N1-C2-O3 -172°; N1-C2-O3-H9 45°; N1-C2-C5-Cl6 -178° | 12.19

**FCOCc1nnon1**

- 1: F1-C2-O3-C4 70°; C2-O3-C4-C5 79°; O3-C4-C5-N6 79° | 0.00
- 2: F1-C2-O3-C4 -66°; C2-O3-C4-C5 -165°; O3-C4-C5-N6 70° | 1.15
- 3: F1-C2-O3-C4 -75°; C2-O3-C4-C5 74°; O3-C4-C5-N6 63° | 2.49
- 4: F1-C2-O3-C4 167°; C2-O3-C4-C5 74°; O3-C4-C5-N6 79° | 18.41
- 5: F1-C2-O3-C4 176°; C2-O3-C4-C5 176°; O3-C4-C5-N6 -73° | 20.66